Acidities, calculated (gas phase, 298.15 K, machine-learned potential, ±0.02 eV)

**NC1CCCC1ON=O**

ion formed	atom	deprotonation enthalpy (eV)
[NH-]C1CCCC1ON=O	N	16.616

**CSC1COC(=O)C1CN**

ion formed	atom	deprotonation enthalpy (eV)
CSC1COC(=O)[C-]1CN	C	15.378
CSC1COC(=O)C1C[NH-]	N	16.515

**CC(C)(Cc1ccccc1)C(=O)O**

ion formed	atom	deprotonation enthalpy (eV)
CC(C)(Cc1ccccc1)C(=O)[O-]	O	14.738

**CN(C)COC(=O)C(N)S**

ion formed	atom	deprotonation enthalpy (eV)
CN(C)COC(=O)C(N)[S-]	S	14.714
CN(C)COC(=O)[C-](N)S	C	15.786

**CC(=O)NC1CC(C2CC2)C(=O)O1**

ion formed	atom	deprotonation enthalpy (eV)
CC(=O)[N-]C1CC(C2CC2)C(=O)O1	N	14.930
CC(=O)NC1C[C-](C2CC2)C(=O)O1	C	15.507
[CH2-]C(=O)NC1CC(C2CC2)C(=O)O1	C	15.809

**N#CCC=CC(=O)CC=O**

ion formed	atom	deprotonation enthalpy (eV)
N#C[CH-]C=CC(=O)CC=O	C	14.137
N#CCC=CC(=O)[CH-]C=O	C	14.267

**COC=CC(C=O)c1ccc(F)cc1**

ion formed	atom	deprotonation enthalpy (eV)
COC=C[C-](C=O)c1ccc(F)cc1	C	14.768

**O=C1CCC(O)CC1C(F)(F)F**

ion formed	atom	deprotonation enthalpy (eV)
O=C1CCC(O)C[C-]1C(F)(F)F	C	15.118
O=C1CCC([O-])CC1C(F)(F)F	O	15.437
O=C1[CH-]CC(O)CC1C(F)(F)F	C	15.455

**NS(=O)(=O)Cc1ccncc1**

ion formed	atom	deprotonation enthalpy (eV)
[NH-]S(=O)(=O)Cc1ccncc1	N	14.649
NS(=O)(=O)[CH-]c1ccncc1	C	14.979

**OCCc1cc(CCl)on1**

ion formed	atom	deprotonation enthalpy (eV)
[O-]CCc1cc(CCl)on1	O	15.790